Calculated effects of one substituent (gas phase, 298.15 K, machine-learned potential, ±3 kJ/mol)

**Deprotonation enthalpy**

substituent	molecule	product	deprotonation enthalpy (kJ/mol)
methylsulfonyl	CS(=O)(=O)CC(O)CC1CC1	CS(=O)(=O)[CH-]C(O)CC1CC1	1505.3
acetyl	CC(=O)CC(O)CC1CC1	CC(=O)[CH-]C(O)CC1CC1	1495.0
carbamoyl	NC(=O)CC(O)CC1CC1	NC(=O)[CH-]C(O)CC1CC1	1530.3
methoxycarbonyl	COC(=O)CC(O)CC1CC1	COC(=O)[CH-]C(O)CC1CC1	1520.6
nitro	O=[N+]([O-])CC(O)CC1CC1	O=[N+]([O-])[CH-]C(O)CC1CC1	1450.5
formyl	O=CCC(O)CC1CC1	O=C[CH-]C(O)CC1CC1	1481.0
peroxycarboxy	O=C(CC(O)CC1CC1)OO	O=C([CH-]C(O)CC1CC1)OO	1472.5
cyano	N#CCC(O)CC1CC1	N#C[CH-]C(O)CC1CC1	1520.8
carboxy	O=C(O)CC(O)CC1CC1	O=C(O)[CH-]C(O)CC1CC1	1507.8

**Loss of hydrogen chloride**

substituent	molecule	product	reaction enthalpy (kJ/mol)
4-(trifluoromethyl)phenyl	C[Si](C)(C)C(Cl)Cc1ccc(C(F)(F)F)cc1	C[Si](C)(C)C=Cc1ccc(C(F)(F)F)cc1 + Cl	46.2
methyl	CCC(Cl)[Si](C)(C)C	CC=C[Si](C)(C)C + Cl	55.6
methoxymethyl	COCCC(Cl)[Si](C)(C)C	COCC=C[Si](C)(C)C + Cl	69.6
dimethylamino	CN(C)CC(Cl)[Si](C)(C)C	CN(C)C=C[Si](C)(C)C + Cl	27.6
4-aminophenyl	C[Si](C)(C)C(Cl)Cc1ccc(N)cc1	C[Si](C)(C)C=Cc1ccc(N)cc1 + Cl	46.0
H	CC(Cl)[Si](C)(C)C	C=C[Si](C)(C)C + Cl	67.8
carbamoyl	C[Si](C)(C)C(Cl)CC(N)=O	C[Si](C)(C)C=CC(N)=O + Cl	57.9
4-chlorophenyl	C[Si](C)(C)C(Cl)Cc1ccc(Cl)cc1	C[Si](C)(C)C=Cc1ccc(Cl)cc1 + Cl	46.1
4-nitrophenyl	C[Si](C)(C)C(Cl)Cc1ccc([N+](=O)[O-])cc1	C[Si](C)(C)C=Cc1ccc([N+](=O)[O-])cc1 + Cl	46.5

**Proton affinity**

substituent	molecule	product	proton affinity (kJ/mol)
phenyl	NC(O)(Cc1ccccc1)OC(F)(F)F	[NH3+]C(O)(Cc1ccccc1)OC(F)(F)F	880.8
H	CC(N)(O)OC(F)(F)F	CC([NH3+])(O)OC(F)(F)F	861.4
chloromethyl	NC(O)(CCCl)OC(F)(F)F	[NH3+]C(O)(CCCl)OC(F)(F)F	877.8
formyl	NC(O)(CC=O)OC(F)(F)F	[NH3+]C(O)(CC=O)OC(F)(F)F	868.4
silyl	NC(O)(C[SiH3])OC(F)(F)F	[NH3+]C(O)(C[SiH3])OC(F)(F)F	869.9
hydroxymethyl	NC(O)(CCO)OC(F)(F)F	[NH3+]C(O)(CCO)OC(F)(F)F	896.9